# Proton affinities, calculated (isolated molecules, 298.15 K, from a machine-learned potential, ±3 kJ/mol)

## OCCCBr

{"ion_formed": "[OH2+]CCCBr", "atom": "O", "proton_affinity_kj_per_mol": 805}

## c1ccc2nc(CCCOc3nnsn3)ncc2c1

{"ion_formed": "c1ccc2[nH+]c(CCCOc3nnsn3)ncc2c1", "atom": "N", "proton_affinity_kj_per_mol": 967}
{"ion_formed": "c1ccc2nc(CCCOc3nnsn3)[nH+]cc2c1", "atom": "N", "proton_affinity_kj_per_mol": 966}
{"ion_formed": "c1ccc2nc(CCCOc3n[nH+]sn3)ncc2c1", "atom": "N", "proton_affinity_kj_per_mol": 841}

## COC(=O)c1ccc2cc(S(C)(=O)=O)oc2c1

{"ion_formed": "COC(=[OH+])c1ccc2cc(S(C)(=O)=O)oc2c1", "atom": "O", "proton_affinity_kj_per_mol": 839}
{"ion_formed": "COC(=O)c1ccc2cc(S(C)(=O)=[OH+])oc2c1", "atom": "O", "proton_affinity_kj_per_mol": 814}
{"ion_formed": "C[OH+]C(=O)c1ccc2cc(S(C)(=O)=O)oc2c1", "atom": "O", "proton_affinity_kj_per_mol": 746}

## COC(Br)(NC(=O)c1nnon1)c1cnnnc1CO

{"ion_formed": "COC(Br)(NC(=O)c1nnon1)c1cnn[nH+]c1CO", "atom": "N", "proton_affinity_kj_per_mol": 914}
{"ion_formed": "COC(Br)(NC(=O)c1nnon1)c1cn[nH+]nc1CO", "atom": "N", "proton_affinity_kj_per_mol": 904}
{"ion_formed": "COC(Br)(NC(=O)c1nnon1)c1c[nH+]nnc1CO", "atom": "N", "proton_affinity_kj_per_mol": 892}
{"ion_formed": "COC(Br)(NC(=O)c1nnon1)c1cnnnc1C[OH2+]", "atom": "O", "proton_affinity_kj_per_mol": 836}
{"ion_formed": "COC(Br)(NC(=[OH+])c1nnon1)c1cnnnc1CO", "atom": "O", "proton_affinity_kj_per_mol": 833}
{"ion_formed": "COC(Br)(NC(=O)c1non[nH+]1)c1cnnnc1CO", "atom": "N", "proton_affinity_kj_per_mol": 762}
{"ion_formed": "COC(Br)(NC(=O)c1nno[nH+]1)c1cnnnc1CO", "atom": "N", "proton_affinity_kj_per_mol": 756}
{"ion_formed": "COC(Br)(NC(=O)c1n[nH+]on1)c1cnnnc1CO", "atom": "N", "proton_affinity_kj_per_mol": 689}

## C=C(CC[Si](C)(CC=O)C1OCC1SC)C(C)(C)C

{"ion_formed": "C=C(CC[Si](C)(CC=O)C1[OH+]CC1SC)C(C)(C)C", "atom": "O", "proton_affinity_kj_per_mol": 923}
{"ion_formed": "C=C(CC[Si](C)(CC=[OH+])C1OCC1SC)C(C)(C)C", "atom": "O", "proton_affinity_kj_per_mol": 910}
{"ion_formed": "C=C(CC[Si](C)(CC=O)C1OCC1[SH+]C)C(C)(C)C", "atom": "S", "proton_affinity_kj_per_mol": 879}

## NCC#CCC(F)(F)F

{"ion_formed": "[NH3+]CC#CCC(F)(F)F", "atom": "N", "proton_affinity_kj_per_mol": 888}